Conformers of CC(=O)[C@@H]1O[C@@H]1[C@@H](C)[C@@H]1CCCC[C@]23CCCC[C@@H]2CCCC[C@@H]13, computed (gas phase, atoms numbered as in the SMILES, hydrogens last, machine-learned potential, ±0.4 kJ/mol)

{"conformer": "1", "shape": "C1-C2-C4-O5 -170°; O5-C6-C7-C8 86°; C6-C7-C9-C10 -68°; C13 on C14 axial; C24 on C14 equatorial; C20 on C19 equatorial", "relative_energy_kj_per_mol": 0.00}
{"conformer": "2", "shape": "C1-C2-C4-O5 -174°; O5-C6-C7-C8 69°; C6-C7-C9-C10 -73°", "relative_energy_kj_per_mol": 8.17}
{"conformer": "3", "shape": "C1-C2-C4-O5 -28°; O5-C6-C7-C8 -32°; C6-C7-C9-C10 -56°; C13 on C14 axial; C24 on C14 equatorial; C20 on C19 equatorial", "relative_energy_kj_per_mol": 17.20}
{"conformer": "4", "shape": "C1-C2-C4-O5 -164°; O5-C6-C7-C8 60°; C6-C7-C9-C10 116°; C13 on C14 axial; C24 on C14 equatorial; C20 on C19 equatorial", "relative_energy_kj_per_mol": 18.19}